## Dissociation curves (computed, isolated molecules, molecules kept rigid in the shapes that they have in contact, zero with the same shapes far apart, from a machine-learned potential, ±0.004 eV)

### C/N=N/CO and CC(C)=O, N···C

distance (Å): energy (eV)
- 2.92: -0.110
- 3.12: -0.210
- 3.32: -0.233
- 3.52: -0.220
- 3.72: -0.195
- 4.02: -0.154
- 4.32: -0.119
- 4.82: -0.077
- 5.32: -0.051
- 6.32: -0.025
- 7.32: -0.015
- 9.32: -0.006

### NC(N)=O and CC(C)(C)C, O···C

- 3.19: -0.083
- 3.39: -0.122
- 3.59: -0.131
- 3.79: -0.125
- 3.99: -0.113
- 4.29: -0.090
- 4.59: -0.069
- 5.09: -0.042
- 5.59: -0.025
- 6.59: -0.010
- 7.59: -0.004
- 9.59: -0.001

### N=CBr and CCl, H···Cl

- 2.12: -0.050
- 2.32: -0.130
- 2.52: -0.147
- 2.72: -0.138
- 2.92: -0.120
- 3.22: -0.090
- 3.52: -0.066
- 4.02: -0.039
- 4.52: -0.024
- 5.52: -0.010
- 6.52: -0.005
- 8.52: -0.002

### NC[C@@H](N)O and S, H···S

- 2.22: -0.121
- 2.42: -0.202
- 2.62: -0.221
- 2.82: -0.210
- 3.02: -0.186
- 3.32: -0.145
- 3.62: -0.107
- 4.12: -0.063
- 4.62: -0.036
- 5.62: -0.013
- 6.62: -0.004
- 8.62: -0.001

### CO and O=c1cccc[nH]1, H···O

- 1.43: -0.223
- 1.63: -0.497
- 1.83: -0.557
- 2.03: -0.524
- 2.23: -0.455
- 2.53: -0.344
- 2.83: -0.251
- 3.33: -0.146
- 3.83: -0.087
- 4.83: -0.037
- 5.83: -0.019
- 7.83: -0.007

### CCC(Br)CC and CC(C)=O, Br···C

- 3.20: -0.140
- 3.40: -0.220
- 3.60: -0.239
- 3.80: -0.228
- 4.00: -0.204
- 4.30: -0.163
- 4.60: -0.127
- 5.10: -0.083
- 5.60: -0.055
- 6.60: -0.027
- 7.60: -0.015
- 9.60: -0.006